# Isomers, computed (gas phase, 298.15 K)

## C5H7FO2S (±0.008 eV)

isomer,enthalpy above the lowest of these (eV)
CS[C@H]1C[C@H](F)OC1=O,0.000
CS[C@H]1C[C@@H](F)OC1=O,0.023

## C7H11BO3 (±0.009 eV)

isomer,enthalpy above the lowest of these (eV)
C=CO[C@H](C=C)/C=C/B(O)O,0.000
C=CO[C@H](C=C)/C=C\B(O)O,0.052

## C4H10O3S (±0.008 eV)

isomer,enthalpy above the lowest of these (eV)
C[C@H](O)[C@@H](O)[S@@](C)=O,0.000
C[C@H](O)[C@H](O)[S@](C)=O,0.036
C[C@H](O)[C@@H](O)[S@](C)=O,0.072
C[C@H](O)[C@H](O)[S@@](C)=O,0.117

## C10H13NO3 (±0.03 eV)

isomer,enthalpy above the lowest of these (eV)
NC[C@H](COc1ccccc1)C(=O)O,0.000
COCCC(=O)OCc1ccncc1,0.714
COCCOC(=O)Cc1ccncc1,0.720
C=C[C@H](C#CC)OC(=O)CNC(C)=O,1.829